**Heats of reaction (calculated, gas phase, 298.15 K, ±0.03 eV)**

reaction: ΔH (eV) | Gibbs energy of reaction (eV)
CC(=O)Oc1cc(N(C)C)on1 + methane (C) = ethane (CC) + CN(C)c1cc(OC=O)no1: 0.456 | 0.441
CC(=O)Oc1cc(N(C)C)on1 + chlorine (ClCl) = CN(C)c1cc(OC(=O)CCl)no1 + hydrogen chloride (Cl): -0.977 | -0.943
CC(=O)Oc1cc(N(C)C)on1 + chlorine (ClCl) = CC(=O)Oc1cc(N(C)CCl)on1 + hydrogen chloride (Cl): -1.361 | -1.319
CC(=O)Oc1cc(N(C)C)on1 + nitric acid (O[N+](=O)[O-]) = CC(=O)Oc1noc(N(C)C)c1[N+](=O)[O-] + water (O): -1.075 | -0.991
CC(=O)Oc1cc(N)no1 + chlorine (ClCl) = CC(=O)Oc1onc(N)c1Cl + hydrogen chloride (Cl): -1.033 | -1.020
CC(=O)Oc1cc(N)no1 + water (O) = acetic acid (CC(=O)O) + Nc1cc(O)on1: -0.177 | -0.232
CC(=O)Oc1cc(N)no1 + chlorine (ClCl) = Nc1cc(OC(=O)CCl)on1 + hydrogen chloride (Cl): -0.950 | -0.917
CC(=O)Oc1cc(N)no1 + nitric acid (O[N+](=O)[O-]) = CC(=O)Oc1onc(N)c1[N+](=O)[O-] + water (O): -1.158 | -1.076
CC(=O)Oc1cc(S(C)(=O)=O)no1 + chlorine (ClCl) = CC(=O)Oc1onc(S(C)(=O)=O)c1Cl + hydrogen chloride (Cl): -0.906 | -0.885
CC(=O)Oc1cc(S(C)(=O)=O)no1 + water (O) = acetic acid (CC(=O)O) + CS(=O)(=O)c1cc(O)on1: -0.180 | -0.245
CC(=O)Oc1cc(S(C)(=O)=O)no1 + nitric acid (O[N+](=O)[O-]) = CC(=O)Oc1onc(S(C)(=O)=O)c1[N+](=O)[O-] + water (O): -0.794 | -0.704
CC(=O)Oc1cc(S(C)(=O)=O)no1 + chlorine (ClCl) = CS(=O)(=O)c1cc(OC(=O)CCl)on1 + hydrogen chloride (Cl): -0.923 | -0.887
CC(=O)Oc1cc(S(C)(=O)=O)on1 + nitric acid (O[N+](=O)[O-]) = CC(=O)Oc1noc(S(C)(=O)=O)c1[N+](=O)[O-] + water (O): -0.786 | -0.691
CC(=O)Oc1cc(S(C)(=O)=O)on1 + chlorine (ClCl) = CC(=O)Oc1noc(S(C)(=O)=O)c1Cl + hydrogen chloride (Cl): -0.948 | -0.918
CC(=O)Oc1cc(S(C)(=O)=O)on1 + water (O) = acetic acid (CC(=O)O) + CS(=O)(=O)c1cc(O)no1: -0.230 | -0.286
CC(=O)Oc1cc(S(C)(=O)=O)on1 + chlorine (ClCl) = CC(=O)Oc1cc(S(=O)(=O)CCl)on1 + hydrogen chloride (Cl): -0.955 | -0.920